## Computed reaction enthalpies from bond strengths (gas phase, 298.15 K, bond dissociation enthalpies in kJ/mol, ±2 kJ/mol)

O=C(CO)CCl + hydrogen peroxide, OO -> water, O + O=C(CO)C(O)Cl
Broken: H-C in O=C(CO)CCl 374, O-O in hydrogen peroxide, OO 210
Formed: H-O in water, O 496, C-O in O=C(CO)C(O)Cl 368
ΔH = 584 - 864 = -280 kJ/mol

O=C(CO)C[N+](=O)[O-] + hydrogen, [H][H] -> O=[NH+][O-] + CC(=O)CO
Broken: N-C in O=C(CO)C[N+](=O)[O-] 208, H-H in hydrogen, [H][H] 435
Formed: N-H in O=[NH+][O-] 294, C-H in CC(=O)CO 403
ΔH = 643 - 697 = -54 kJ/mol

C=CC(O)C(O)C=O + hydrogen chloride, Cl -> C=CC(O)(Cl)C(O)C=O + hydrogen, [H][H]
Broken: C-H in C=CC(O)C(O)C=O 333, Cl-H in hydrogen chloride, Cl 431
Formed: C-Cl in C=CC(O)(Cl)C(O)C=O 281, H-H in hydrogen, [H][H] 435
ΔH = 764 - 716 = 48 kJ/mol

COC(O)C(O)C=O + hydrogen peroxide, OO -> water, O + O=CC(O)C(O)OCO
Broken: H-C in COC(O)C(O)C=O 411, O-O in hydrogen peroxide, OO 210
Formed: H-O in water, O 496, C-O in O=CC(O)C(O)OCO 415
ΔH = 621 - 911 = -290 kJ/mol

CP(C)C(O)C(O)C=O + water, O -> hydrogen peroxide, OO + CP(C)CC(O)C=O
Broken: O-C in CP(C)C(O)C(O)C=O 378, O-H in water, O 496
Formed: O-O in hydrogen peroxide, OO 210, C-H in CP(C)CC(O)C=O 399
ΔH = 874 - 609 = 265 kJ/mol